# Calculated geometry (isolated molecules, Å, at the energy minimum)

16
C5H5F4NO
C 1.218 0.670 -1.288
F 2.440 0.131 -1.358
C -1.590 -0.120 0.972
H 1.343 -1.549 0.747
H -1.346 0.969 -0.816
F -1.145 -2.322 1.577
F 1.342 1.984 -1.495
O -2.746 -0.155 1.283
C 0.445 -1.111 0.324
N -0.621 -1.073 1.309
C -0.855 0.927 0.156
H 1.217 0.844 0.800
C 0.578 0.391 0.045
F 0.505 0.173 -2.306
H 0.140 -1.667 -0.566
H -0.924 1.908 0.616
SMILES: O=C1C[C@H](C(F)(F)F)CN1F

18
C5H5F3N2O3
N 0.380 0.303 1.323
F -1.299 -1.495 -1.793
H -0.688 2.015 -1.106
C -0.527 1.314 0.920
H -1.768 0.690 -0.671
H -0.127 -1.560 0.472
F 0.762 -1.791 -2.349
H 1.201 0.531 -1.301
F -0.366 -0.162 -3.204
C -0.159 -0.859 -2.084
O -1.022 2.155 1.607
C 0.575 -0.739 0.324
O 0.452 0.842 3.484
N 0.578 -0.037 2.668
C 0.290 0.041 -0.963
C -0.754 1.079 -0.561
H 1.586 -1.127 0.371
O 0.886 -1.200 2.862
SMILES: O=C1C[C@H](C(F)(F)F)CN1[N+](=O)[O-]

23
C8H10F3NO
O -0.018 1.396 -3.054
C 0.444 1.114 2.777
N -0.551 -0.457 -1.776
H 1.526 1.307 -0.679
H -0.997 -0.574 2.812
C 0.703 0.198 1.617
H 1.735 -0.086 1.451
F 0.375 -1.689 -3.467
H 0.132 2.370 -0.495
H 1.288 1.447 3.361
F -1.572 -0.832 -3.759
C -0.763 -1.345 -2.849
H -0.350 1.839 2.670
C -0.115 0.343 0.368
H -1.129 0.647 0.642
F -1.308 -2.473 -2.387
H -0.990 -1.620 -0.070
H 0.738 -1.486 -0.447
H 0.636 -0.980 3.505
C -0.056 0.833 -1.993
C 0.055 -0.337 2.863
C -0.218 -0.953 -0.440
C 0.434 1.338 -0.652
SMILES: O=C1C[C@H](C2CC2)CN1C(F)(F)F

22
C7H10N2O3
H 1.350 -0.333 -1.581
C 0.944 1.192 2.280
H -0.098 -1.742 0.512
H 2.748 2.098 1.346
C 0.036 0.377 -0.004
C -0.755 -0.904 0.268
H 1.505 0.822 3.124
H -0.065 1.504 2.506
N -2.280 -2.202 -1.150
H -0.648 1.223 0.099
C 1.687 1.955 1.217
O -2.389 -2.901 -0.155
O -2.851 -2.332 -2.206
C 0.424 0.238 -1.475
N -1.411 -1.118 -1.017
H 1.937 -0.215 0.897
C -0.675 -0.590 -2.110
H 0.546 1.177 -2.007
H -1.492 -0.799 1.058
H 1.171 2.773 0.737
C 1.189 0.567 0.936
O -0.873 -0.789 -3.272
SMILES: O=C1C[C@H](C2CC2)CN1[N+](=O)[O-]

20
C6H8F3NO2
H -0.862 0.986 1.478
H 1.082 1.350 -0.433
F -1.969 0.607 -2.582
H 1.733 -0.191 -1.024
C 0.742 -0.332 0.917
F -0.037 1.559 -2.654
C -0.672 0.410 -2.415
O -1.934 -1.730 -1.021
H 0.358 -2.435 0.459
C -0.190 -1.518 0.678
F -0.272 -0.460 -3.351
N -0.373 -0.025 -1.109
C 0.913 0.279 -0.478
O 0.995 1.758 2.009
H -0.871 -1.726 1.501
H -0.062 0.171 2.835
C -0.979 -1.156 -0.566
H 0.582 2.421 2.564
C 0.107 0.661 1.872
H 1.707 -0.631 1.320
SMILES: O=C1C[C@H](CO)CN1C(F)(F)F

24
C8H13NO2
C 1.175 -1.504 -0.679
C 2.601 -1.070 -0.574
O 0.864 0.762 -2.414
O -1.543 1.055 2.465
C -1.232 1.248 -1.250
H -1.688 -1.429 -0.241
N 0.168 -0.501 -0.619
H -1.228 1.623 3.169
H 3.326 -1.603 -1.167
H 2.771 -0.009 -0.483
C 1.950 -1.781 0.579
H -2.765 0.654 0.204
C 0.067 0.510 -1.535
H -1.940 0.994 -2.039
H 0.957 -2.346 -1.325
H 1.693 -1.192 1.447
H 2.230 -2.803 0.781
H -1.594 2.623 1.102
C -1.165 1.624 1.219
C -1.683 0.725 0.114
H -0.075 1.708 1.144
C -1.034 -0.662 0.183
H -1.068 2.324 -1.286
H -0.785 -0.948 1.203
SMILES: O=C1C[C@H](CO)CN1C1CC1